## Bond lengths and angles of O=C(Cl)c1nccc2c1CC[C@@H]2CCO (calculated, isolated molecules, atoms numbered as in the SMILES, hydrogens last)

bond	length (Å)
O1=C2	1.192
C2-Cl3	1.763
C2-C4	1.493
C4:N5	1.338
N5:C6	1.328
C6:C7	1.396
C7:C8	1.383
C8:C9	1.397
C9-C10	1.505
C10-C11	1.538
C11-C12	1.539
C12-C13	1.522
C13-C14	1.513
C14-O15	1.422
C9:C4	1.393
C12-C8	1.507
C6-H16	1.082
C7-H17	1.081
C10-H18	1.092
C10-H19	1.086
C11-H20	1.093
C11-H21	1.088
C12-H22	1.094
C13-H23	1.093
C13-H24	1.092
C14-H25	1.093
C14-H26	1.094
O15-H27	0.958

angle	value (degrees)
O1-C2-Cl3	120.5
O1-C2-C4	124.3
Cl3-C2-C4	115.2
C2-C4-N5	117.8
C2-C4-C9	119.1
N5-C4-C9	123.0
C4-N5-C6	117.9
N5-C6-C7	123.8
C6-C7-C8	117.8
C7-C8-C9	119.4
C7-C8-C12	129.8
C9-C8-C12	110.8
C8-C9-C10	110.3
C8-C9-C4	118.1